Computed geometry (isolated molecules, Å, at the energy minimum)

C=C[C@@H](O)OC(=O)CB(O)O, C5H9BO5:

20
C=C[C@@H](O)OC(=O)CB(O)O
C -3.409 -1.599 0.365
C -2.468 -1.084 1.150
C -1.627 0.070 0.733
O -1.686 1.054 1.703
O -0.268 -0.441 0.605
C 0.616 0.438 0.138
O 0.315 1.590 -0.128
C 1.992 -0.123 -0.013
B 2.780 0.443 -1.270
O 2.469 1.624 -1.854
O 3.822 -0.296 -1.735
H -3.598 -1.197 -0.621
H -4.015 -2.432 0.688
H -2.272 -1.472 2.141
H -1.909 0.448 -0.250
H -1.228 1.821 1.343
H 1.968 -1.208 0.016
H 2.551 0.200 0.872
H 1.704 2.023 -1.416
H 4.262 0.141 -2.468

Rotational constants (GHz): 2.575, 0.477, 0.441

C=C[C@@H](O)OC(=O)CCN, C6H11NO3:

21
C=C[C@@H](O)OC(=O)CCN
C -2.731 2.644 -1.068
C -1.889 1.784 -1.632
C -1.515 0.495 -0.990
O -1.746 -0.541 -1.878
O -0.102 0.590 -0.673
C 0.388 -0.456 0.002
O -0.279 -1.425 0.296
C 1.845 -0.281 0.325
C 2.393 -1.414 1.169
N 1.755 -1.417 2.482
H -3.179 2.439 -0.105
H -2.997 3.571 -1.553
H -1.439 1.973 -2.597
H -2.039 0.343 -0.045
H -1.596 -1.357 -1.388
H 2.377 -0.201 -0.624
H 1.961 0.672 0.841
H 3.460 -1.248 1.311
H 2.275 -2.357 0.625
H 0.812 -1.772 2.391
H 2.245 -2.041 3.108

Rotational constants (GHz): 3.188, 0.606, 0.575

C=C[C@@H](O)OC(=O)CN, C5H9NO3:

18
C=C[C@@H](O)OC(=O)CN
C -1.257 2.145 2.471
C -1.090 0.920 1.985
C -0.990 0.622 0.527
O -0.888 1.782 -0.212
O 0.196 -0.205 0.372
C 0.375 -0.682 -0.866
O -0.359 -0.436 -1.795
C 1.612 -1.552 -0.950
N 1.877 -2.123 -2.249
H -1.312 2.999 1.813
H -1.337 2.311 3.535
H -1.029 0.057 2.635
H -1.827 0.010 0.184
H -0.983 1.524 -1.134
H 2.457 -0.943 -0.629
H 1.511 -2.343 -0.207
H 1.097 -2.698 -2.539
H 1.947 -1.388 -2.940

Rotational constants (GHz): 4.801, 0.791, 0.716

C=C[C@@H](O)OC(=O)CS(C)(=O)=O, C6H10O5S:

22
C=C[C@@H](O)OC(=O)CS(C)(=O)=O
C 0.346 2.356 -3.535
C -0.017 1.323 -2.782
C 0.729 0.897 -1.564
O 1.692 1.818 -1.215
O -0.281 0.770 -0.514
C 0.173 0.245 0.617
O 1.331 -0.039 0.829
C -0.929 0.021 1.616
S -1.314 -1.723 1.747
C 0.080 -2.404 2.583
O -1.350 -2.250 0.416
O -2.455 -1.826 2.604
H -0.220 2.620 -4.416
H 1.210 2.951 -3.282
H -0.881 0.718 -3.023
H 1.152 -0.104 -1.676
H 2.228 1.407 -0.529
H -1.862 0.484 1.301
H -0.638 0.378 2.600
H 0.980 -2.174 2.020
H 0.123 -1.993 3.588
H -0.099 -3.476 2.617

Rotational constants (GHz): 2.068, 0.394, 0.364